## Bonds broken and formed, calculated (gas phase, 298.15 K, bond dissociation enthalpies in kJ/mol, from a machine-learned potential, ±2 kJ/mol)

NCCOc1cccc(Br)c1 + C → Cc1cccc(OCCN)c1 + Br: ΔH -14.4 kJ/mol
  broken: C-Br in NCCOc1cccc(Br)c1 343.1, C-H in C 438.0
  formed: C-C in Cc1cccc(OCCN)c1 430.8, Br-H in Br 364.7

NCCOc1cccc(C(=O)O)c1 + S → O=C(O)c1cccc(S)c1 + NCCO: ΔH -3.1 kJ/mol
  broken: C-O in NCCOc1cccc(C(=O)O)c1 429.7, S-H in S 380.5
  formed: C-S in O=C(O)c1cccc(S)c1 367.4, O-H in NCCO 445.9